**Calculated reaction enthalpies from bond strengths (isolated molecules, 298.15 K, bond dissociation enthalpies in kJ/mol, ±2 kJ/mol)**

C#CCCc1cccc(C#C)c1 + N → C#CN + C#CCCc1ccccc1
Broken: C-C in C#CCCc1cccc(C#C)c1 584, N-H in N 449
Formed: C-N in C#CN 505, C-H in C#CCCc1ccccc1 471
ΔH = 1033 - 976 = 57 kJ/mol

C#CCCc1cccc(C)c1 + Cl → C#CCC(Cl)c1cccc(C)c1 + [H][H]
Broken: C-H in C#CCCc1cccc(C)c1 372, Cl-H in Cl 431
Formed: C-Cl in C#CCC(Cl)c1cccc(C)c1 305, H-H in [H][H] 435
ΔH = 803 - 740 = 63 kJ/mol

C#CCCc1cccc(C=C)c1 + C → C#CCCc1cccc(C)c1 + C=C
Broken: C-C in C#CCCc1cccc(C=C)c1 485, C-H in C 438
Formed: C-C in C#CCCc1cccc(C)c1 431, C-H in C=C 462
ΔH = 923 - 893 = 30 kJ/mol

C#CCCc1cccc(F)c1 + Cl → C#CCCc1cccc(F)c1Cl + [H][H]
Broken: C-H in C#CCCc1cccc(F)c1 482, Cl-H in Cl 431
Formed: C-Cl in C#CCCc1cccc(F)c1Cl 407, H-H in [H][H] 435
ΔH = 913 - 842 = 71 kJ/mol